Electron affinities of radicals (computed, gas phase, 298.15 K, from a machine-learned potential, ±2 kJ/mol):

radical: anion; electron affinity (kJ/mol)
- [NH]Cc1cccc(C2CC2)n1: [NH-]Cc1cccc(C2CC2)n1; 86.5
- CC(=O)C1CCC(=O)[C](C(C)(C)C)C1: CC(=O)C1CCC(=O)[C-](C(C)(C)C)C1; 180.0
- CC(=O)[C]1CCC(=O)C(C(C)(C)C)C1: CC(=O)[C-]1CCC(=O)C(C(C)(C)C)C1; 185.9
- CC(=O)C1C[CH]C(=O)C(C(C)(C)C)C1: CC(=O)C1C[CH-]C(=O)C(C(C)(C)C)C1; 187.6
- [CH2]C(=O)OOCS: [CH2-]C(=O)OOCS; 218.6
- [CH2]C(=O)C1CCC(=O)C(C(C)(C)C)C1: [CH2-]C(=O)C1CCC(=O)C(C(C)(C)C)C1; 220.8
- [CH2]C(=O)OC(F)NC(=O)c1ccccc1: [CH2-]C(=O)OC(F)NC(=O)c1ccccc1; 254.8
- CC(=O)OOC[S]: CC(=O)OOC[S-]; 269.0
- [O]C(=O)C1=CC2CCC1C2: O=C([O-])C1=CC2CCC1C2; 330.6
- NCc1cccc(C(=O)O)c1[S]: NCc1cccc(C(=O)O)c1[S-]; 339.7
- CC(=O)OC(F)[N]C(=O)c1ccccc1: CC(=O)OC(F)[N-]C(=O)c1ccccc1; 361.1